Geometry, calculated (gas phase, Å, at the energy minimum)

NCCO/C=C/CC(=O)O, C6H11NO3:

21
NCCO/C=C/CC(=O)O
N -0.1331 1.4193 -3.5762
C 0.3084 0.0978 -3.1463
C -0.0636 -0.1191 -1.7032
O 0.6748 0.8223 -0.9323
C 0.4753 0.7817 0.4043
C -0.3353 -0.0326 1.0830
C -0.4316 0.0450 2.5714
C -0.1578 -1.2780 3.2394
O -0.0786 -2.3453 2.6929
O -0.0352 -1.1354 4.5768
H 0.3439 2.1245 -3.0297
H 0.1153 1.5775 -4.5425
H -0.2071 -0.6544 -3.7439
H 1.3855 -0.0696 -3.2556
H 0.1900 -1.1323 -1.3811
H -1.1329 0.0514 -1.5569
H 1.0831 1.5247 0.9041
H -0.9295 -0.7851 0.5874
H 0.2541 0.7861 2.9822
H -1.4319 0.3447 2.8971
H 0.1063 -2.0229 4.9291

Rotational constants (GHz): 4.710, 0.420, 0.398

N[C@H]1CO[C@H](c2ccccc2)C1, C10H13NO:

25
N[C@H]1CO[C@H](c2ccccc2)C1
N -1.6900 -1.4983 -2.5881
C -0.5809 -0.5474 -2.5080
C -1.1288 0.8600 -2.2398
O -0.9636 1.1307 -0.8502
C -0.5932 -0.0743 -0.1898
C 0.1576 0.2296 1.0737
C 0.1704 -0.7102 2.1028
C 0.9046 -0.4820 3.2609
C 1.6256 0.6986 3.4053
C 1.6081 1.6439 2.3854
C 0.8803 1.4109 1.2232
C 0.2232 -0.8191 -1.2425
H -1.3407 -2.4273 -2.7850
H -2.3111 -1.2528 -3.3479
H 0.0542 -0.5498 -3.3984
H -2.1876 0.9147 -2.5036
H -0.5848 1.6233 -2.7962
H -1.4896 -0.6564 0.0475
H -0.4027 -1.6230 1.9974
H 0.9059 -1.2186 4.0521
H 2.1904 0.8828 4.3081
H 2.1586 2.5678 2.4964
H 0.8519 2.1478 0.4337
H 0.3276 -1.8817 -1.0286
H 1.2147 -0.3691 -1.3086

Rotational constants (GHz): 2.603, 0.518, 0.465